Bonds broken and formed (calculated, isolated molecules, 298.15 K, bond dissociation enthalpies in kJ/mol, machine-learned potential, ±3 kJ/mol)

C(=CC1CC1c1ccccc1)c1ccncc1 + ammonia (N) -> Nc1ccncc1 + C=CC1CC1c1ccccc1
Broken: C-C in C(=CC1CC1c1ccccc1)c1ccncc1 493.7, N-H in ammonia (N) 448.6
Formed: C-N in Nc1ccncc1 443.0, C-H in C=CC1CC1c1ccccc1 468.3
ΔH = 942.3 - 911.3 = 31.0 kJ/mol